Electron affinities of radicals, computed (isolated molecules, 298.15 K, ±0.6 kcal/mol)

radical,anion,electron affinity (kcal/mol)
CCCOC(=O)c1cccc([O])c1,CCCOC(=O)c1cccc([O-])c1,59.1